**Reaction enthalpies from bond strengths (calculated, gas phase, 298.15 K, bond dissociation enthalpies in kJ/mol, machine-learned potential, ±2 kJ/mol)**

CC(=O)C1C=COC=C1 + chlorine (ClCl) -> hydrogen chloride (Cl) + O=C(CCl)C1C=COC=C1: ΔH -103 kJ/mol
  broken: H-C in CC(=O)C1C=COC=C1 401, Cl-Cl in chlorine (ClCl) 242
  formed: H-Cl in hydrogen chloride (Cl) 431, C-Cl in O=C(CCl)C1C=COC=C1 315